One bond to hydrogen stretched or pressed, calculated positions (Å) and forces (eV/Å, ±0.009). Atoms in the order of the SMILES, hydrogens last

molecule,bond,relaxed length (Å),length (Å),"force on H, away from its neighbour (eV/Å)",energy above the relaxed shape (eV)
O=C[C@H]1C=C[C@@H](CCO)C=C1,C3–H13,1.095,1.315,-3.695,0.499
CC(=O)N/C=C\CN,C7–H15,1.093,1.006,3.590,0.144

O=C[C@H]1C=C[C@@H](CCO)C=C1

{"atoms": ["O", "C", "C", "C", "C", "C", "C", "C", "O", "C", "C", "H", "H", "H", "H", "H", "H", "H", "H", "H", "H", "H", "H"],
 "positions": [[2.473, 0.714, 0.51], [1.9, 0.533, 1.557], [0.798, -0.491, 1.764], [-0.493, 0.286, 1.828], [-1.409, 0.229, 0.861], [-1.288, -0.623, -0.366], [-1.261, 0.238, -1.646], [-0.06, 1.163, -1.784], [1.123, 0.471, -2.133], [-0.124, -1.561, -0.281], [0.797, -1.522, 0.679], [2.138, 1.159, 2.434], [1.022, -1.041, 2.937], [-0.647, 0.925, 2.688], [-2.307, 0.828, 0.951], [-2.198, -1.23, -0.436], [-2.173, 0.842, -1.667], [-1.286, -0.418, -2.517], [-0.263, 1.874, -2.586], [0.083, 1.741, -0.866], [1.63, 0.316, -1.328], [-0.041, -2.303, -1.067], [1.621, -2.223, 0.668]],
 "forces": [[-0.034, -0.052, -0.061], [0.045, -0.081, 0.333], [0.446, -1.32, 2.658], [0.108, -0.101, 0.208], [-0.002, -0.033, -0.049], [-0.017, -0.021, 0.009], [0.011, 0.001, 0.018], [-0.01, 0.014, 0.016], [0.018, -0.01, 0.016], [-0.054, 0.015, -0.014], [0.077, -0.041, 0.23], [-0.024, 0.006, -0.017], [-0.589, 1.572, -3.292], [0.003, 0.011, -0.015], [0.015, 0.009, 0.004], [0.0, 0.004, -0.002], [0.0, 0.003, -0.002], [-0.006, -0.005, -0.005], [0.003, 0.002, -0.005], [0.001, -0.008, -0.015], [-0.008, 0.009, -0.015], [0.014, 0.013, 0.01], [0.002, 0.017, -0.011]]}

CC(=O)N/C=C\CN

{"atoms": ["C", "C", "O", "N", "C", "C", "C", "N", "H", "H", "H", "H", "H", "H", "H", "H", "H", "H"],
 "positions": [[-1.518, 1.762, -1.783], [-1.752, 0.951, -0.533], [-2.812, 0.965, 0.064], [-0.675, 0.216, -0.114], [-0.688, -0.508, 1.071], [0.323, -1.28, 1.489], [1.603, -1.517, 0.738], [2.097, -0.293, 0.09], [-1.395, 2.806, -1.5], [-2.397, 1.687, -2.416], [-0.637, 1.439, -2.333], [0.214, 0.278, -0.591], [-1.602, -0.401, 1.636], [0.192, -1.798, 2.427], [2.277, -1.922, 1.365], [1.432, -2.253, -0.054], [2.325, 0.393, 0.799], [2.954, -0.49, -0.412]],
 "forces": [[0.012, -0.013, -0.001], [-0.038, 0.001, 0.041], [0.048, -0.005, -0.03], [-0.03, 0.013, -0.016], [-0.02, -0.032, 0.058], [-0.054, 0.06, -0.094], [-2.345, 1.242, -2.092], [0.03, 0.064, -0.103], [-0.003, 0.004, 0.005], [-0.008, 0.001, -0.006], [0.0, 0.003, -0.001], [0.022, 0.002, -0.005], [0.013, 0.007, -0.011], [0.002, -0.012, 0.023], [2.429, -1.399, 2.243], [-0.059, 0.04, -0.047], [0.011, 0.017, 0.024], [-0.016, 0.009, 0.013]]}